Calculated bond dissociation enthalpies of CCc1cccnc1N (isolated molecules, 298.15 K, ±2 kJ/mol)

bond: radicals formed, bond dissociation enthalpy (kJ/mol)
C-H: CCc1c[c]cnc1N + [H] (hydrogen atom), 478
C-H: CCc1[c]ccnc1N + [H] (hydrogen atom), 466
C-H: CCc1cc[c]nc1N + [H] (hydrogen atom), 451
C-N: CCc1[c]nccc1 + [NH2] (amino radical), 437
C-C: [CH2]C (ethyl radical) + Nc1[c]cccn1, 428
C-H: [CH2]Cc1cccnc1N + [H] (hydrogen atom), 426
N-H: CCc1cccnc1[NH] + [H] (hydrogen atom), 393
C-H: C[CH]c1cccnc1N + [H] (hydrogen atom), 363
C-C: [CH3] (methyl radical) + [CH2]c1cccnc1N, 321